# Bond dissociation enthalpies of COOc1cccc(CC#N)c1, calculated (isolated molecules, 298.15 K, some bonds left out, ±0.5 kcal/mol)

{"bond": "C-O", "radicals_formed": "[CH3] (methyl radical) + N#CCc1cccc(O[O])c1", "bond_dissociation_enthalpy_kcal_per_mol": 68.8}
{"bond": "O-O", "radicals_formed": "C[O] (methoxy radical) + N#CCc1cccc([O])c1", "bond_dissociation_enthalpy_kcal_per_mol": 18.9}
{"bond": "C-O", "radicals_formed": "CO[O] + N#CCc1c[c]ccc1", "bond_dissociation_enthalpy_kcal_per_mol": 83.3}
{"bond": "C-C", "radicals_formed": "COOc1c[c]ccc1 + [CH2]C#N", "bond_dissociation_enthalpy_kcal_per_mol": 95.6}
{"bond": "C-C", "radicals_formed": "[CH2]c1cccc(OOC)c1 + [C]#N", "bond_dissociation_enthalpy_kcal_per_mol": 107.9}
{"bond": "C-H", "radicals_formed": "COOc1[c]ccc(CC#N)c1 + [H] (hydrogen atom)", "bond_dissociation_enthalpy_kcal_per_mol": 115.2}
{"bond": "C-H", "radicals_formed": "COOc1c[c]cc(CC#N)c1 + [H] (hydrogen atom)", "bond_dissociation_enthalpy_kcal_per_mol": 113.0}
{"bond": "C-H", "radicals_formed": "COOc1cc[c]c(CC#N)c1 + [H] (hydrogen atom)", "bond_dissociation_enthalpy_kcal_per_mol": 114.0}
{"bond": "C-H", "radicals_formed": "COOc1cccc([CH]C#N)c1 + [H] (hydrogen atom)", "bond_dissociation_enthalpy_kcal_per_mol": 82.4}
{"bond": "C-H", "radicals_formed": "COOc1[c]c(CC#N)ccc1 + [H] (hydrogen atom)", "bond_dissociation_enthalpy_kcal_per_mol": 114.8}